Calculated geometry and vibrations of NCO[C@@H]1N[C@@H](NN)C[C@H](NO)O1, C5H15N5O3 (gas phase, Å, at the energy minimum):

Vibrational wavenumbers, cm⁻¹: 47, 66, 74, 92, 125, 144, 164, 215, 221, 274, 304, 322, 345, 355, 367, 388, 442, 529, 538, 571, 596, 645, 715, 818, 854, 858, 894, 901, 938, 947, 968, 1000, 1023, 1030, 1044, 1095, 1104, 1150, 1155, 1184, 1186, 1216, 1236, 1256, 1264, 1297, 1311, 1347, 1361, 1384, 1392, 1397, 1404, 1410, 1429, 1447, 1471, 1492, 1505, 1511, 1537, 1673, 1680, 2921, 2995, 3032, 3053, 3060, 3110, 3113, 3459, 3474, 3474, 3524, 3538, 3589, 3610, 3833
Zero-point energy: 152.2 kcal/mol
Entropy at 298.15 K (vibrations below 60 cm^-1 counted as 60): 488.1 J/(mol K)
Rotational constants (GHz): 0.774, 0.635, 0.388

28
NCO[C@@H]1N[C@@H](NN)C[C@H](NO)O1
H -1.398 -2.475 -1.290
O -2.561 0.521 2.503
H 2.373 1.712 -0.169
C 0.156 -0.752 -0.210
H -0.736 0.680 3.156
H 1.849 -0.338 -1.213
C -0.837 -2.861 -0.435
N 1.433 -0.101 -0.321
H 0.718 1.716 -3.312
H 0.029 -4.374 -1.442
H -0.563 -0.425 -0.981
H 0.506 2.928 -1.164
O -0.410 -0.464 1.048
N -1.285 1.178 2.461
H -3.152 1.239 2.738
H 0.407 2.772 1.113
N 1.366 1.717 -2.538
C 1.344 1.336 -0.207
H 1.248 1.444 1.926
H 2.043 2.455 -2.694
H -1.429 -2.730 0.469
N 0.622 1.935 -1.339
H -0.071 -4.620 0.167
O 0.379 -2.107 -0.311
C -0.687 0.923 1.184
N -0.560 -4.242 -0.632
H -1.398 1.231 0.414
C 0.613 1.702 1.078